**Bond lengths and angles, calculated (isolated molecules, atoms numbered as in the SMILES, hydrogens last)**

**F[C@@H]1CCCC[C@H]1Cl**

bond: length (Å)
- F1-C2: 1.387
- C2-C3: 1.516
- C3-C4: 1.525
- C4-C5: 1.524
- C5-C6: 1.526
- C6-C7: 1.520
- C7-Cl8: 1.789
- C7-C2: 1.513

angle: value (degrees)
- F1-C2-C3: 108.7
- F1-C2-C7: 109.5
- C3-C2-C7: 111.0
- C2-C3-C4: 111.0
- C3-C4-C5: 110.4
- C4-C5-C6: 110.5
- C5-C6-C7: 110.9
- C6-C7-Cl8: 109.8
- C6-C7-C2: 111.0
- Cl8-C7-C2: 110.0

**F[C@@H]1CCCC[C@@H]1F**

bond: length (Å)
- F1-C2: 1.387
- C2-C3: 1.511
- C3-C4: 1.528
- C4-C5: 1.526
- C5-C6: 1.527
- C6-C7: 1.516
- C7-F8: 1.392
- C7-C2: 1.512

angle: value (degrees)
- F1-C2-C3: 110.2
- F1-C2-C7: 109.3
- C3-C2-C7: 111.8
- C2-C3-C4: 109.6
- C3-C4-C5: 111.1
- C4-C5-C6: 111.1
- C5-C6-C7: 111.0
- C6-C7-F8: 108.6
- C6-C7-C2: 110.5
- F8-C7-C2: 108.6

**F[C@@H]1CCCC[C@H]1F**

bond: length (Å)
- F1-C2: 1.396
- C2-C3: 1.512
- C3-C4: 1.526
- C4-C5: 1.525
- C5-C6: 1.526
- C6-C7: 1.512
- C7-F8: 1.396
- C7-C2: 1.520

angle: value (degrees)
- F1-C2-C3: 109.4
- F1-C2-C7: 106.4
- C3-C2-C7: 112.5
- C2-C3-C4: 111.7
- C3-C4-C5: 110.7
- C4-C5-C6: 110.7
- C5-C6-C7: 111.7
- C6-C7-F8: 109.4
- C6-C7-C2: 112.5
- F8-C7-C2: 106.4